## Bond dissociation enthalpies, calculated (gas phase, 298.15 K, ±0.6 kcal/mol)

### CSc1ccc(C2CO2)cc1

bond	radicals formed	bond dissociation enthalpy (kcal/mol)
C-S	[CH3] (methyl radical) + [S]c1ccc(C2CO2)cc1	66.9
C-S	C[S] + [c]1ccc(C2CO2)cc1	86.6
C-H	[CH2]Sc1ccc(C2CO2)cc1 + [H] (hydrogen atom)	93.9
C-H	CSc1ccc([C]2CO2)cc1 + [H] (hydrogen atom)	96.7
C-H	CSc1ccc(C2[CH]O2)cc1 + [H] (hydrogen atom)	103.8
C-C	CSc1cc[c]cc1 + [CH]1CO1	110.4
C-H	CSc1[c]cc(C2CO2)cc1 + [H] (hydrogen atom)	112.1
C-H	CSc1c[c]c(C2CO2)cc1 + [H] (hydrogen atom)	113.5

### C=C(COC=CC(C)=O)c1ccc(N)cc1

bond	radicals formed	bond dissociation enthalpy (kcal/mol)
C-O	[CH2]C(=C)c1ccc(N)cc1 + CC(=O)C=C[O]	52.6
C-C	C=C(COC=C[C]=O)c1ccc(N)cc1 + [CH3] (methyl radical)	82.9
C-H	C=C([CH]OC=CC(C)=O)c1ccc(N)cc1 + [H] (hydrogen atom)	84.2
N-H	C=C(COC=CC(C)=O)c1ccc([NH])cc1 + [H] (hydrogen atom)	90.1
C-C	C=[C]c1ccc(N)cc1 + [CH2]OC=CC(C)=O	91.8
C-H	[CH2]C(=O)C=COCC(=C)c1ccc(N)cc1 + [H] (hydrogen atom)	96.3
C-C	[CH]=COCC(=C)c1ccc(N)cc1 + C[C]=O (acetyl radical)	99.4
C-O	C=C(C[O])c1ccc(N)cc1 + [CH]=CC(C)=O	102.7
C-N	C=C(COC=CC(C)=O)c1cc[c]cc1 + [NH2] (amino radical)	104.8
C-H	C=C(CO[C]=CC(C)=O)c1ccc(N)cc1 + [H] (hydrogen atom)	107.8
C-H	C=C(COC=[C]C(C)=O)c1ccc(N)cc1 + [H] (hydrogen atom)	111.7
C-H	C=C(COC=CC(C)=O)c1[c]cc(N)cc1 + [H] (hydrogen atom)	111.8
C-H	[CH]=C(COC=CC(C)=O)c1ccc(N)cc1 + [H] (hydrogen atom)	113.2
C-H	C=C(COC=CC(C)=O)c1c[c]c(N)cc1 + [H] (hydrogen atom)	113.2
C-C	C=[C]COC=CC(C)=O + Nc1cc[c]cc1	116.3

### CC(C)(C)C1CCCCCSC1

bond	radicals formed	bond dissociation enthalpy (kcal/mol)
C-C	C[C](C)C (tert-butyl radical) + [CH]1CCCCCSC1	77.5
C-C	[CH3] (methyl radical) + C[C](C)C1CCCCCSC1	84.3
C-H	CC(C)(C)C1[CH]SCCCCC1 + [H] (hydrogen atom)	87.6
C-H	CC(C)(C)C1CCCC[CH]SC1 + [H] (hydrogen atom)	89.9
C-H	CC(C)(C)[C]1CCCCCSC1 + [H] (hydrogen atom)	91.8
C-H	CC(C)(C)C1[CH]CCCCSC1 + [H] (hydrogen atom)	92.6
C-H	CC(C)(C)C1C[CH]CCCSC1 + [H] (hydrogen atom)	92.9
C-H	CC(C)(C)C1CCC[CH]CSC1 + [H] (hydrogen atom)	94.7
C-H	CC(C)(C)C1CC[CH]CCSC1 + [H] (hydrogen atom)	95.7
C-H	[CH2]C(C)(C)C1CCCCCSC1 + [H] (hydrogen atom)	99.3

### C#CC=CC(=O)OCc1ccc(C(F)(F)F)cc1

bond	radicals formed	bond dissociation enthalpy (kcal/mol)
C-O	C#CC=CC([O])=O + [CH2]c1ccc(C(F)(F)F)cc1	77.2
C-H	C#CC=CC(=O)O[CH]c1ccc(C(F)(F)F)cc1 + [H] (hydrogen atom)	86.5
C-O	C#CC=C[C]=O + [O]Cc1ccc(C(F)(F)F)cc1	99.9
C-C	C#CC=CC(=O)O[CH2] + FC(F)(F)c1cc[c]cc1	101.7
C-H	C#C[C]=CC(=O)OCc1ccc(C(F)(F)F)cc1 + [H] (hydrogen atom)	103.1
C-C	[CH]=CC#C + O=[C]OCc1ccc(C(F)(F)F)cc1	107.7
C-C	C#CC=CC(=O)OCc1cc[c]cc1 + F[C](F)F	110.4
C-H	C#CC=CC(=O)OCc1[c]cc(C(F)(F)F)cc1 + [H] (hydrogen atom)	113.4
C-H	C#CC=CC(=O)OCc1c[c]c(C(F)(F)F)cc1 + [H] (hydrogen atom)	114.2
C-H	C#CC=[C]C(=O)OCc1ccc(C(F)(F)F)cc1 + [H] (hydrogen atom)	114.4
C-F	C#CC=CC(=O)OCc1ccc([C](F)F)cc1 + [F] (fluorine atom)	118.9
C-H	[C]#CC=CC(=O)OCc1ccc(C(F)(F)F)cc1 + [H] (hydrogen atom)	132.5
C-C	[C]#C + [CH]=CC(=O)OCc1ccc(C(F)(F)F)cc1	139.4

### CC(=O)OCC(=O)N(C)CCC#N

bond	radicals formed	bond dissociation enthalpy (kcal/mol)
C-C	[CH2]N(C)C(=O)COC(C)=O + [CH2]C#N	76.4
C-O	CC([O])=O + [CH2]C(=O)N(C)CCC#N	83.4
C-C	[CH2]OC(C)=O + CN([C]=O)CCC#N	84.4
C-N	CC(=O)OCC(=O)[N]CCC#N + [CH3] (methyl radical)	89.1
C-N	C[N]C(=O)COC(C)=O + [CH2]CC#N	91.1
C-N	CC(=O)OC[C]=O + C[N]CCC#N	91.6
C-H	[CH2]N(CCC#N)C(=O)COC(C)=O + [H] (hydrogen atom)	93.5
C-H	CC(=O)O[CH]C(=O)N(C)CCC#N + [H] (hydrogen atom)	93.5
C-H	CC(=O)OCC(=O)N(C)C[CH]C#N + [H] (hydrogen atom)	94.5
C-H	CC(=O)OCC(=O)N(C)[CH]CC#N + [H] (hydrogen atom)	96.1
C-C	[CH3] (methyl radical) + CN(CCC#N)C(=O)CO[C]=O	96.4
C-H	[CH2]C(=O)OCC(=O)N(C)CCC#N + [H] (hydrogen atom)	98.9
C-O	C[C]=O (acetyl radical) + CN(CCC#N)C(=O)C[O]	100.0
C-C	[CH2]CN(C)C(=O)COC(C)=O + [C]#N	122.2

### CN(C=CC1CCC1)Cc1ccc(F)cc1

bond	radicals formed	bond dissociation enthalpy (kcal/mol)
C-N	C[N]C=CC1CCC1 + [CH2]c1ccc(F)cc1	55.5
C-N	[CH3] (methyl radical) + Fc1ccc(C[N]C=CC2CCC2)cc1	67.3
C-H	CN([CH]c1ccc(F)cc1)C=CC1CCC1 + [H] (hydrogen atom)	82.4
C-H	CN(C=C[C]1CCC1)Cc1ccc(F)cc1 + [H] (hydrogen atom)	83.3
C-H	[CH2]N(C=CC1CCC1)Cc1ccc(F)cc1 + [H] (hydrogen atom)	90.3
C-C	[CH2]N(C)C=CC1CCC1 + Fc1cc[c]cc1	94.2
C-N	C[N]Cc1ccc(F)cc1 + [CH]=CC1CCC1	95.5
C-H	CN(C=CC1C[CH]C1)Cc1ccc(F)cc1 + [H] (hydrogen atom)	99.7
C-H	CN(C=CC1[CH]CC1)Cc1ccc(F)cc1 + [H] (hydrogen atom)	100.6
C-C	[CH]=CN(C)Cc1ccc(F)cc1 + [CH]1CCC1	102.8
C-H	CN([C]=CC1CCC1)Cc1ccc(F)cc1 + [H] (hydrogen atom)	105.0
C-H	CN(C=[C]C1CCC1)Cc1ccc(F)cc1 + [H] (hydrogen atom)	108.5
C-H	CN(C=CC1CCC1)Cc1[c]cc(F)cc1 + [H] (hydrogen atom)	113.6
C-H	CN(C=CC1CCC1)Cc1c[c]c(F)cc1 + [H] (hydrogen atom)	114.9
C-F	CN(C=CC1CCC1)Cc1cc[c]cc1 + [F] (fluorine atom)	126.5

### Nc1ccc(C2C3CC32)cc1

bond	radicals formed	bond dissociation enthalpy (kcal/mol)
N-H	[NH]c1ccc(C2C3CC32)cc1 + [H] (hydrogen atom)	90.0
C-H	Nc1ccc([C]2C3CC23)cc1 + [H] (hydrogen atom)	91.9
C-H	Nc1ccc(C2C3[CH]C32)cc1 + [H] (hydrogen atom)	99.6
C-N	[NH2] (amino radical) + [c]1ccc(C2C3CC32)cc1	102.8
C-C	Nc1cc[c]cc1 + [CH]1C2CC12	104.5
C-H	Nc1ccc(C2[C]3CC32)cc1 + [H] (hydrogen atom)	111.9
C-H	Nc1c[c]c(C2C3CC32)cc1 + [H] (hydrogen atom)	112.6
C-H	Nc1[c]cc(C2C3CC32)cc1 + [H] (hydrogen atom)	112.9

### NCC(O)Cc1nn[nH]n1

bond	radicals formed	bond dissociation enthalpy (kcal/mol)
C-C	NC[CH]O + [CH2]c1nn[nH]n1	77.9
C-C	[CH2]N + O[CH]Cc1nn[nH]n1	80.1
C-N	[NH2] (amino radical) + [CH2]C(O)Cc1nn[nH]n1	88.3
C-H	N[CH]C(O)Cc1nn[nH]n1 + [H] (hydrogen atom)	91.6
C-H	NCC(O)[CH]c1nn[nH]n1 + [H] (hydrogen atom)	91.9
C-H	NC[C](O)Cc1nn[nH]n1 + [H] (hydrogen atom)	93.5
C-O	NC[CH]Cc1nn[nH]n1 + [OH] (hydroxyl radical)	98.3
N-H	[NH]CC(O)Cc1nn[nH]n1 + [H] (hydrogen atom)	100.2
N-H	NCC(O)CC1=N[N]N=N1 + [H] (hydrogen atom)	106.9
O-H	NCC([O])Cc1nn[nH]n1 + [H] (hydrogen atom)	107.5
C-C	[CH2]C(O)CN + [c]1nn[nH]n1	115.7